Calculated electron affinities of radicals (gas phase, 298.15 K, ±3 kJ/mol):

radical: anion, electron affinity (kJ/mol)
- CC(=O)OCC(=O)c1cccc(C[NH])c1: CC(=O)OCC(=O)c1cccc(C[NH-])c1, 140
- CO[CH]S(=O)(=O)NCCc1ccccc1: CO[CH-]S(=O)(=O)NCCc1ccccc1, 178
- [CH2]C(=O)OCC(=O)c1cccc(CN)c1: [CH2-]C(=O)OCC(=O)c1cccc(CN)c1, 227
- COCS(=O)(=O)[N]CCc1ccccc1: COCS(=O)(=O)[N-]CCc1ccccc1, 307